Calculated conformers (gas phase, atoms numbered as in the SMILES, hydrogens last, ±0.4 kJ/mol):

**NC(=O)c1ncncc1N[C@H]1Nc2cscc21**

conformer,shape,energy above the lowest (kJ/mol)
1,H18-N1-C2-O3 0°; N1-C2-C4-N5 -1°; C8-C9-N10-C11 6°; C9-N10-C11-N12 -59°; hydrogen bond N10-H···O3 1.85 Å,0.00
2,H18-N1-C2-O3 177°; N1-C2-C4-N5 3°; C8-C9-N10-C11 10°; C9-N10-C11-N12 72°; hydrogen bond N10-H···O3 1.91 Å,4.81
3,H18-N1-C2-O3 1°; N1-C2-C4-N5 2°; C8-C9-N10-C11 -5°; C9-N10-C11-N12 81°; hydrogen bond N10-H···O3 1.91 Å,5.32
4,H18-N1-C2-O3 -180°; N1-C2-C4-N5 -1°; C8-C9-N10-C11 7°; C9-N10-C11-N12 -67°; hydrogen bond N10-H···O3 1.84 Å,7.68

**NC(=O)c1ncnn1[C@H](Cl)OC1CCC1**

conformer,shape,energy above the lowest (kJ/mol)
1,H16-N1-C2-O3 0°; N1-C2-C4-N5 -3°; N7-N8-C9-Cl10 57°; N8-C9-O11-C12 -167°; C9-O11-C12-C13 164°,0.00
2,H16-N1-C2-O3 2°; N1-C2-C4-N5 3°; N7-N8-C9-Cl10 53°; N8-C9-O11-C12 59°; C9-O11-C12-C13 156°,1.97
3,H16-N1-C2-O3 179°; N1-C2-C4-N5 1°; N7-N8-C9-Cl10 62°; N8-C9-O11-C12 75°; C9-O11-C12-C13 -162°,3.55
4,H16-N1-C2-O3 -1°; N1-C2-C4-N5 -6°; N7-N8-C9-Cl10 59°; N8-C9-O11-C12 -73°; C9-O11-C12-C13 83°,3.98
5,H16-N1-C2-O3 -1°; N1-C2-C4-N5 -5°; N7-N8-C9-Cl10 59°; N8-C9-O11-C12 -76°; C9-O11-C12-C13 80°,4.08

**NC(=O)c1nn[nH]c1O[C@]1(NO)CCC[C@]1(O)F**

conformer,shape,energy above the lowest (kJ/mol)
1,H19-N1-C2-O3 179°; N1-C2-C4-N5 5°; N7-C8-O9-C10 111°; C8-O9-C10-N11 116°; O9-C10-N11-O12 48°; hydrogen bond N11-H···O3 2.04 Å; hydrogen bond O17-H···O12 1.88 Å,0.00
2,H19-N1-C2-O3 -6°; N1-C2-C4-N5 -9°; N7-C8-O9-C10 -165°; C8-O9-C10-N11 47°; O9-C10-N11-O12 34°; hydrogen bond N11-H···O3 1.85 Å,2.71
3,H19-N1-C2-O3 -179°; N1-C2-C4-N5 1°; N7-C8-O9-C10 103°; C8-O9-C10-N11 7°; O9-C10-N11-O12 -91°; hydrogen bond O17-H···O3 1.72 Å,6.04
4,H19-N1-C2-O3 180°; N1-C2-C4-N5 3°; N7-C8-O9-C10 86°; C8-O9-C10-N11 135°; O9-C10-N11-O12 -87°; hydrogen bond O12-H···O3 1.89 Å,7.69
5,H19-N1-C2-O3 -177°; N1-C2-C4-N5 -7°; N7-C8-O9-C10 -89°; C8-O9-C10-N11 -177°; O9-C10-N11-O12 51°; hydrogen bond O12-H···O17 2.23 Å; hydrogen bond O17-H···O3 1.71 Å,8.86

**NC(=O)c1nnc(/C=C(/CO)c2cncnn2)[nH]1**

conformer,shape,energy above the lowest (kJ/mol)
1,H19-N1-C2-O3 2°; N1-C2-C4-N5 1°; N6-C7-C8-C9 -177°; C8-C9-C10-O11 -113°; C9-C10-O11-H24 61°; hydrogen bond N18-H···N17 1.91 Å,0.00
2,H19-N1-C2-O3 179°; N1-C2-C4-N5 0°; N6-C7-C8-C9 174°; C8-C9-C10-O11 -120°; C9-C10-O11-H24 177°; hydrogen bond N18-H···N17 1.90 Å,6.21
3,H19-N1-C2-O3 179°; N1-C2-C4-N5 0°; N6-C7-C8-C9 7°; C8-C9-C10-O11 -101°; C9-C10-O11-H24 -56°; hydrogen bond O11-H···N17 2.10 Å,10.31
4,H19-N1-C2-O3 -180°; N1-C2-C4-N5 0°; N6-C7-C8-C9 0°; C8-C9-C10-O11 -3°; C9-C10-O11-H24 173°,14.30

**NC(=O)c1nnc(CCC(=O)S(=O)(=O)Nc2ccsn2)o1**

conformer,shape,energy above the lowest (kJ/mol)
1,H22-N1-C2-O3 3°; N1-C2-C4-N5 -1°; N6-C7-C8-C9 107°; C7-C8-C9-C10 40°; C8-C9-C10-O11 -109°; hydrogen bond N15-H···O3 2.02 Å,0.00
2,H22-N1-C2-O3 0°; N1-C2-C4-N5 1°; N6-C7-C8-C9 -10°; C7-C8-C9-C10 -66°; C8-C9-C10-O11 -15°,2.79
3,H22-N1-C2-O3 175°; N1-C2-C4-N5 8°; N6-C7-C8-C9 60°; C7-C8-C9-C10 -66°; C8-C9-C10-O11 -54°,7.26
4,H22-N1-C2-O3 0°; N1-C2-C4-N5 0°; N6-C7-C8-C9 2°; C7-C8-C9-C10 179°; C8-C9-C10-O11 0°,9.12
5,H22-N1-C2-O3 1°; N1-C2-C4-N5 2°; N6-C7-C8-C9 6°; C7-C8-C9-C10 180°; C8-C9-C10-O11 -120°,14.00

**NC(=O)c1nnc(CCCNC(=O)n2cnnn2)o1**

conformer,shape,energy above the lowest (kJ/mol)
1,H20-N1-C2-O3 -167°; N1-C2-C4-N5 -12°; N6-C7-C8-C9 -119°; C7-C8-C9-C10 57°; C8-C9-C10-N11 -72°,0.00
2,H20-N1-C2-O3 -168°; N1-C2-C4-N5 0°; N6-C7-C8-C9 -130°; C7-C8-C9-C10 71°; C8-C9-C10-N11 -60°,1.65
3,H20-N1-C2-O3 0°; N1-C2-C4-N5 0°; N6-C7-C8-C9 -114°; C7-C8-C9-C10 -179°; C8-C9-C10-N11 -63°,16.51
4,H20-N1-C2-O3 0°; N1-C2-C4-N5 -1°; N6-C7-C8-C9 -109°; C7-C8-C9-C10 63°; C8-C9-C10-N11 178°,16.67
5,H20-N1-C2-O3 -180°; N1-C2-C4-N5 0°; N6-C7-C8-C9 1°; C7-C8-C9-C10 -180°; C8-C9-C10-N11 180°,18.91